# Bond dissociation enthalpy by substituent, computed (gas phase, 298.15 K, from a machine-learned potential, ±2 kJ/mol)

substituent      molecule                          product                                   bond dissociation enthalpy (kJ/mol)
trimethylsilyl   COCC(CC=O)[Si](C)(C)C             COCC(C[C]=O)[Si](C)(C)C + [H]             372
4-methoxyphenyl  COCC(CC=O)c1ccc(OC)cc1            COCC(C[C]=O)c1ccc(OC)cc1 + [H]            373
allyl            C=CCC(CC=O)COC                    C=CCC(C[C]=O)COC + [H]                    373
H                COCCCC=O                          COCCC[C]=O + [H]                          374
methoxy          COCC(CC=O)OC                      COCC(C[C]=O)OC + [H]                      374
methylthio       COCC(CC=O)SC                      COCC(C[C]=O)SC + [H]                      374
4-nitrophenyl    COCC(CC=O)c1ccc([N+](=O)[O-])cc1  COCC(C[C]=O)c1ccc([N+](=O)[O-])cc1 + [H]  375